Enthalpies of homolysis, calculated (isolated molecules, 298.15 K, from a machine-learned potential, ±0.02 eV):

NCc1ccnc(C(N)=O)c1

bond: radicals formed | enthalpy of homolysis (eV)
C-N: [NH2] + [CH2]c1ccnc(C(N)=O)c1 | 3.232
C-C: [CH2]N + NC(=O)c1c[c]ccn1 | 4.161
C-C: NCc1c[c]ncc1 + N[C]=O | 4.356
C-N: NCc1ccnc([C]=O)c1 + [NH2] | 4.555
N-H: [NH]Cc1ccnc(C(N)=O)c1 + [H] | 4.333
C-H: N[CH]c1ccnc(C(N)=O)c1 + [H] | 3.424
C-H: NCc1[c]cnc(C(N)=O)c1 + [H] | 4.956
C-H: NCc1c[c]nc(C(N)=O)c1 + [H] | 4.687
N-H: [NH]C(=O)c1cc(CN)ccn1 + [H] | 5.036
C-H: NCc1[c]c(C(N)=O)ncc1 + [H] | 5.002

NCc1ccnc(C=O)c1

C-N: [NH2] + [CH2]c1ccnc(C=O)c1 | 3.234
C-C: [CH2]N + O=Cc1c[c]ccn1 | 4.160
C-C: NCc1c[c]ncc1 + [CH]=O | 4.093
N-H: [NH]Cc1ccnc(C=O)c1 + [H] | 4.338
C-H: N[CH]c1ccnc(C=O)c1 + [H] | 3.412
C-H: NCc1[c]cnc(C=O)c1 + [H] | 4.937
C-H: NCc1c[c]nc(C=O)c1 + [H] | 4.684
C-H: NCc1ccnc([C]=O)c1 + [H] | 4.050
C-H: NCc1[c]c(C=O)ncc1 + [H] | 4.981

NCc1ccnc(F)c1

C-N: [NH2] + [CH2]c1ccnc(F)c1 | 3.230
C-C: [CH2]N + Fc1c[c]ccn1 | 4.171
C-F: NCc1c[c]ncc1 + [F] | 5.484
N-H: [NH]Cc1ccnc(F)c1 + [H] | 4.345
C-H: N[CH]c1ccnc(F)c1 + [H] | 3.441
C-H: NCc1[c]cnc(F)c1 + [H] | 4.985
C-H: NCc1c[c]nc(F)c1 + [H] | 4.708
C-H: NCc1[c]c(F)ncc1 + [H] | 4.982

NCc1ccnc(S)c1

C-N: [NH2] + [CH2]c1ccnc(S)c1 | 3.230
C-C: [CH2]N + Sc1c[c]ccn1 | 4.146
C-S: NCc1c[c]ncc1 + [SH] | 3.692
N-H: [NH]Cc1ccnc(S)c1 + [H] | 4.340
C-H: N[CH]c1ccnc(S)c1 + [H] | 3.437
C-H: NCc1[c]cnc(S)c1 + [H] | 4.941
C-H: NCc1c[c]nc(S)c1 + [H] | 4.678
S-H: NCc1ccnc([S])c1 + [H] | 3.732
C-H: NCc1[c]c(S)ncc1 + [H] | 4.920

Nc1cc(C(=O)O)ccn1

C-N: [NH2] + O=C(O)c1c[c]ncc1 | 4.594
C-C: Nc1c[c]ccn1 + O=[C]O | 4.554
C-O: Nc1cc([C]=O)ccn1 + [OH] | 4.771
N-H: [NH]c1cc(C(=O)O)ccn1 + [H] | 4.161
C-H: Nc1[c]c(C(=O)O)ccn1 + [H] | 4.954
O-H: Nc1cc(C([O])=O)ccn1 + [H] | 4.769
C-H: Nc1cc(C(=O)O)[c]cn1 + [H] | 5.022
C-H: Nc1cc(C(=O)O)c[c]n1 + [H] | 4.681

Nc1cc(C(F)(F)F)ccn1

C-N: [NH2] + FC(F)(F)c1c[c]ncc1 | 4.612
C-C: Nc1c[c]ccn1 + F[C](F)F | 4.726
C-F: Nc1cc([C](F)F)ccn1 + [F] | 5.158
N-H: [NH]c1cc(C(F)(F)F)ccn1 + [H] | 4.188
C-H: Nc1[c]c(C(F)(F)F)ccn1 + [H] | 4.960
C-H: Nc1cc(C(F)(F)F)[c]cn1 + [H] | 5.030
C-H: Nc1cc(C(F)(F)F)c[c]n1 + [H] | 4.688

Nc1cc(C2CC2)ccn1

C-N: [NH2] + [c]1cc(C2CC2)ccn1 | 4.541
C-C: Nc1c[c]ccn1 + [CH]1CC1 | 4.889
N-H: [NH]c1cc(C2CC2)ccn1 + [H] | 4.106
C-H: Nc1[c]c(C2CC2)ccn1 + [H] | 4.879
C-H: Nc1cc([C]2CC2)ccn1 + [H] | 4.295
C-H: Nc1cc(C2[CH]C2)ccn1 + [H] | 4.691
C-H: Nc1cc(C2CC2)[c]cn1 + [H] | 4.933
C-H: Nc1cc(C2CC2)c[c]n1 + [H] | 4.654

Nc1cc(C=O)ccn1

C-N: [NH2] + O=Cc1c[c]ncc1 | 4.594
C-C: Nc1c[c]ccn1 + [CH]=O | 4.212
N-H: [NH]c1cc(C=O)ccn1 + [H] | 4.156
C-H: Nc1[c]c(C=O)ccn1 + [H] | 4.931
C-H: Nc1cc([C]=O)ccn1 + [H] | 3.960
C-H: Nc1cc(C=O)[c]cn1 + [H] | 4.998
C-H: Nc1cc(C=O)c[c]n1 + [H] | 4.672